# Dumbbell cut from graphene, hydrogen on its rim, C108H32, heated, 1.5 ps at each temperature, calculated

temperature (K): 1000, 1800, 2500, 3200, 4000
bonds left from before heating: 100%, 100%, 100%, 100%, 100%
pieces: 1, 1, 1, 1, 1
outcome: holds its shape, holds its shape, holds its shape, holds its shape, holds its shape

* * *

# Snake cut from graphene, hydrogen on its rim, C48H24, heated, 1.5 ps at each temperature

temperature (K),bonds left from before heating,pieces,outcome
1000,100%,1,holds its shape
1800,100%,1,holds its shape
2500,100%,1,holds its shape
3200,100%,1,holds its shape
4000,100%,1,holds its shape